Relaxed molecules: calculated positions (Å); atoms in the order of the SMILES, hydrogens last

NC[C@@H](Cl)c1ccccc1

atom,x (Å),y (Å),z (Å)
N1,-0.906,-1.975,-2.722
C2,-0.477,-0.898,-1.854
C3,-0.274,-1.254,-0.380
Cl4,0.995,-2.529,-0.258
C5,0.085,-0.059,0.451
C6,-0.839,0.446,1.362
C7,-0.555,1.593,2.097
C8,0.660,2.243,1.926
C9,1.590,1.742,1.019
C10,1.305,0.598,0.286
H11,-0.245,-2.740,-2.676
H12,-1.800,-2.340,-2.420
H13,-1.221,-0.100,-1.890
H14,0.455,-0.483,-2.239
H15,-1.176,-1.721,0.013
H16,-1.784,-0.064,1.502
H17,-1.279,1.972,2.803
H18,0.887,3.131,2.499
H19,2.540,2.240,0.886
H20,2.038,0.199,-0.403

ClC[C@@H]1CC=CCC1

atom,x (Å),y (Å),z (Å)
Cl1,-3.001,-0.336,-1.658
C2,-1.728,0.813,-1.147
C3,-0.781,0.206,-0.133
C4,0.145,1.301,0.400
C5,1.272,0.735,1.216
C6,1.596,-0.559,1.220
C7,0.897,-1.584,0.376
C8,0.048,-0.933,-0.710
H9,-2.246,1.677,-0.737
H10,-1.198,1.110,-2.049
H11,-1.373,-0.181,0.702
H12,-0.426,2.009,1.004
H13,0.553,1.877,-0.438
H14,1.834,1.427,1.832
H15,2.406,-0.898,1.854
H16,0.267,-2.212,1.013
H17,1.632,-2.254,-0.072
H18,0.702,-0.526,-1.488
H19,-0.599,-1.672,-1.182